## Computed geometry (gas phase, Å, at the energy minimum)

28
C7H14N2O4S
O -0.554 -1.448 1.221
C 2.541 -1.060 -2.563
S 0.462 1.776 1.347
C -0.862 -0.545 -1.004
H -2.196 -1.884 0.045
C -1.410 0.749 -0.400
O 1.552 0.900 1.032
H -2.498 0.708 -0.475
H -1.081 1.614 -0.975
N 0.542 -0.445 -1.339
H 2.744 -0.650 -3.550
H -0.643 -2.610 -0.432
H 2.957 -2.064 -2.528
H -0.785 -0.292 2.856
O 0.349 3.058 0.726
C -1.208 -0.381 1.858
C -1.095 0.937 1.093
H -1.802 1.651 1.519
H -1.382 -0.746 -1.940
C 1.046 -1.153 -2.383
O 0.342 -1.806 -3.138
C -1.117 -1.707 -0.055
H -2.279 -0.605 1.958
H 3.019 -0.440 -1.808
H 1.174 -0.074 -0.646
H 0.435 2.981 3.206
H 1.270 1.535 3.399
N 0.479 1.999 2.976
SMILES: CC(=O)N[C@H]1COC[C@@H](S(N)(=O)=O)C1

25
C10H12O3
H 1.075 -2.076 1.216
C -3.559 0.581 0.124
H -0.009 -0.348 -2.159
C -0.890 -1.213 -0.365
H -2.108 -1.616 -2.086
C 3.151 0.315 1.097
H 1.052 0.116 1.498
H -3.798 1.637 0.055
H -2.876 -1.947 -0.498
C 1.801 -0.349 0.849
C -2.237 -1.272 -1.062
O -2.686 0.833 -2.085
H 3.430 0.147 2.136
C 1.365 -0.170 -0.587
O -0.760 -1.660 0.764
C 3.121 1.745 0.805
H 3.900 -0.179 0.476
C -2.831 0.132 -1.111
H 2.064 0.334 -1.245
H -2.955 0.381 1.010
H 3.012 3.957 0.324
O 1.969 -1.710 1.188
C 0.195 -0.560 -1.118
H -4.477 0.001 0.228
C 3.055 2.920 0.544
SMILES: C#CC[C@H](O)/C=C\C(=O)CC(C)=O

22
C7H8N4O3
N 1.012 1.341 1.379
H 2.980 1.126 1.305
C -1.393 -0.731 -0.443
O 2.469 -0.908 -3.004
C -0.880 0.064 0.576
C 1.181 0.092 -0.669
N -2.827 -0.304 1.977
H 2.401 2.361 0.391
O 0.596 -1.950 -3.621
C 1.320 -1.189 -2.800
H -3.314 -0.099 2.831
H -0.289 -2.013 -3.216
H -2.429 -1.046 -0.406
N -0.716 -1.128 -1.517
H -2.914 -1.229 1.603
C 0.458 0.533 0.454
C -1.708 0.438 1.750
C 0.558 -0.716 -1.590
H 0.408 1.731 2.086
O -1.422 1.381 2.478
N 2.299 1.874 1.274
H 2.209 0.372 -0.840
SMILES: NNc1cc(C(=O)O)ncc1C(N)=O

26
C10H14O2
H 0.017 -3.652 0.074
H -2.097 1.946 -2.598
H 1.827 -1.270 0.724
O -1.465 -1.598 0.680
H 0.042 2.939 -3.346
H -1.526 1.622 2.081
H 1.752 -3.584 -0.241
C -0.214 0.360 1.373
C -0.015 2.426 -2.396
H -2.159 -1.198 1.212
C 0.958 -3.220 0.408
H 1.156 -3.581 1.418
C -0.167 1.098 0.061
H 1.909 1.595 0.265
C -1.218 1.869 -1.974
H 0.680 0.622 1.949
C 1.112 2.325 -1.589
C -1.295 1.208 -0.754
C -0.238 -1.165 1.239
H 0.728 -1.350 -0.643
H -2.228 0.767 -0.434
C 0.884 -1.701 0.378
H -0.140 -1.563 2.257
H 2.049 2.762 -1.905
O -1.384 0.674 2.128
C 1.032 1.668 -0.366
SMILES: CC[C@H](O)[C@H](O)c1ccccc1